**Bond dissociation enthalpy by substituent (calculated, isolated molecules, 298.15 K, from a machine-learned potential, ±0.02 eV)**

substituent	molecule	product	bond dissociation enthalpy (eV)
methoxy	COc1ccc(OC(C)=O)cc1	COc1c[c]c(OC(C)=O)cc1 + [H]	4.922
mercapto	CC(=O)Oc1ccc(S)cc1	CC(=O)Oc1[c]cc(S)cc1 + [H]	4.924
phenyl	CC(=O)Oc1ccc(-c2ccccc2)cc1	CC(=O)Oc1[c]cc(-c2ccccc2)cc1 + [H]	4.926
vinyl	C=Cc1ccc(OC(C)=O)cc1	C=Cc1c[c]c(OC(C)=O)cc1 + [H]	4.927
cyano	CC(=O)Oc1ccc(C#N)cc1	CC(=O)Oc1[c]cc(C#N)cc1 + [H]	4.928
ethyl	CCc1ccc(OC(C)=O)cc1	CCc1c[c]c(OC(C)=O)cc1 + [H]	4.929
carbamoyl	CC(=O)Oc1ccc(C(N)=O)cc1	CC(=O)Oc1[c]cc(C(N)=O)cc1 + [H]	4.930
hydroxymethyl	CC(=O)Oc1ccc(CO)cc1	CC(=O)Oc1[c]cc(CO)cc1 + [H]	4.933
chloromethyl	CC(=O)Oc1ccc(CCl)cc1	CC(=O)Oc1[c]cc(CCl)cc1 + [H]	4.935
acetoxy	CC(=O)Oc1ccc(OC(C)=O)cc1	CC(=O)Oc1[c]cc(OC(C)=O)cc1 + [H]	4.939
H	CC(=O)Oc1ccccc1	CC(=O)Oc1[c]cccc1 + [H]	4.939
methylsulfonyl	CC(=O)Oc1ccc(S(C)(=O)=O)cc1	CC(=O)Oc1[c]cc(S(C)(=O)=O)cc1 + [H]	4.943

substituent	molecule	product	bond dissociation enthalpy (eV)
formyl	CC(=O)OC(C=O)CP(C)C	CC([O])=O + CP(C)C[CH]C=O	3.299
nitro	CC(=O)OC(CP(C)C)[N+](=O)[O-]	CC([O])=O + CP(C)C[CH][N+](=O)[O-]	3.597
H	CC(=O)OCCP(C)C	CC([O])=O + [CH2]CP(C)C	3.804
carboxymethyl	CC(=O)OC(CC(=O)O)CP(C)C	CC([O])=O + CP(C)C[CH]CC(=O)O	3.845
2-hydroxyethyl	CC(=O)OC(CCO)CP(C)C	CC([O])=O + CP(C)C[CH]CCO	3.958
fluoro	CC(=O)OC(F)CP(C)C	CC([O])=O + CP(C)C[CH]F	4.065

substituent	molecule	product	bond dissociation enthalpy (eV)
methylsulfonyl	COCC(=O)CS(C)(=O)=O	CO[CH]C(=O)CS(C)(=O)=O + [H]	3.589
cyano	COCC(=O)CC#N	CO[CH]C(=O)CC#N + [H]	3.624
carboxy	COCC(=O)CC(=O)O	CO[CH]C(=O)CC(=O)O + [H]	3.625
hydroxy	COCC(=O)CO	CO[CH]C(=O)CO + [H]	3.639
mercapto	COCC(=O)CS	CO[CH]C(=O)CS + [H]	3.646
aminomethyl	COCC(=O)CCN	CO[CH]C(=O)CCN + [H]	3.646
ethynyl	C#CCC(=O)COC	C#CCC(=O)[CH]OC + [H]	3.646
isopropyl	COCC(=O)CC(C)C	CO[CH]C(=O)CC(C)C + [H]	3.651
nitrooxy	COCC(=O)CO[N+](=O)[O-]	CO[CH]C(=O)CO[N+](=O)[O-] + [H]	3.652
dimethylamino	COCC(=O)CN(C)C	CO[CH]C(=O)CN(C)C + [H]	3.656
azidocarbonyl	COCC(=O)CC(=O)N=[N+]=[N-]	CO[CH]C(=O)CC(=O)N=[N+]=[N-] + [H]	3.671
methoxycarbonyl	COCC(=O)CC(=O)OC	CO[CH]C(=O)CC(=O)OC + [H]	3.683